Conformers of CCC/C(Cc1ccccc1)=N\C (calculated, isolated molecules, atoms numbered as in the SMILES, hydrogens last, ±0.1 kcal/mol)

conformer: shape, ΔE (kcal/mol)
1: C1-C2-C3-C4 -180°; C2-C3-C4-C5 -101°; C3-C4-C5-C6 64°; C4-C5-C6-C7 72°, 0.00
2: C1-C2-C3-C4 178°; C2-C3-C4-C5 -87°; C3-C4-C5-C6 -72°; C4-C5-C6-C7 115°, 0.47
3: C1-C2-C3-C4 -60°; C2-C3-C4-C5 106°; C3-C4-C5-C6 66°; C4-C5-C6-C7 62°, 0.79
4: C1-C2-C3-C4 -64°; C2-C3-C4-C5 -70°; C3-C4-C5-C6 88°; C4-C5-C6-C7 -124°, 1.14